Isomers of C12H13NO3, computed (isolated molecules, 298.15 K, ±0.3 kcal/mol):

isomer	relative enthalpy (kcal/mol)
COC(=O)[C@@H]1C[C@@H]1NC(=O)c1ccccc1	0.0
COC(=O)[C@@H]1C[C@H]1NC(=O)c1ccccc1	1.3